**Effects of one substituent (computed, gas phase, 298.15 K, ±3 kJ/mol)**

Addition of methanol to the carbonyl group with CO

substituent,molecule,product,reaction enthalpy (kJ/mol)
cyano,N#Cc1cccc(C(=O)CC(F)(F)F)c1,COC(O)(CC(F)(F)F)c1cccc(C#N)c1,-43.1
nitro,O=C(CC(F)(F)F)c1cccc([N+](=O)[O-])c1,COC(O)(CC(F)(F)F)c1cccc([N+](=O)[O-])c1,-41.2
trifluoromethyl,O=C(CC(F)(F)F)c1cccc(C(F)(F)F)c1,COC(O)(CC(F)(F)F)c1cccc(C(F)(F)F)c1,-40.9
chloro,O=C(CC(F)(F)F)c1cccc(Cl)c1,COC(O)(CC(F)(F)F)c1cccc(Cl)c1,-40.4
bromo,O=C(CC(F)(F)F)c1cccc(Br)c1,COC(O)(CC(F)(F)F)c1cccc(Br)c1,-40.3
acetoxy,CC(=O)Oc1cccc(C(=O)CC(F)(F)F)c1,COC(O)(CC(F)(F)F)c1cccc(OC(C)=O)c1,-40.0
fluoro,O=C(CC(F)(F)F)c1cccc(F)c1,COC(O)(CC(F)(F)F)c1cccc(F)c1,-40.0
methylsulfonyl,CS(=O)(=O)c1cccc(C(=O)CC(F)(F)F)c1,COC(O)(CC(F)(F)F)c1cccc(S(C)(=O)=O)c1,-39.3
ethynyl,C#Cc1cccc(C(=O)CC(F)(F)F)c1,C#Cc1cccc(C(O)(CC(F)(F)F)OC)c1,-39.0
mercapto,O=C(CC(F)(F)F)c1cccc(S)c1,COC(O)(CC(F)(F)F)c1cccc(S)c1,-38.7
vinyl,C=Cc1cccc(C(=O)CC(F)(F)F)c1,C=Cc1cccc(C(O)(CC(F)(F)F)OC)c1,-37.9
H,O=C(CC(F)(F)F)c1ccccc1,COC(O)(CC(F)(F)F)c1ccccc1,-37.5
methoxycarbonyl,COC(=O)c1cccc(C(=O)CC(F)(F)F)c1,COC(=O)c1cccc(C(O)(CC(F)(F)F)OC)c1,-37.3
carbamoyl,NC(=O)c1cccc(C(=O)CC(F)(F)F)c1,COC(O)(CC(F)(F)F)c1cccc(C(N)=O)c1,-37.3
hydroxymethyl,O=C(CC(F)(F)F)c1cccc(CO)c1,COC(O)(CC(F)(F)F)c1cccc(CO)c1,-37.3
isopropyl,CC(C)c1cccc(C(=O)CC(F)(F)F)c1,COC(O)(CC(F)(F)F)c1cccc(C(C)C)c1,-36.8
ethyl,CCc1cccc(C(=O)CC(F)(F)F)c1,CCc1cccc(C(O)(CC(F)(F)F)OC)c1,-36.6
tert-butyl,CC(C)(C)c1cccc(C(=O)CC(F)(F)F)c1,COC(O)(CC(F)(F)F)c1cccc(C(C)(C)C)c1,-36.6
methyl,Cc1cccc(C(=O)CC(F)(F)F)c1,COC(O)(CC(F)(F)F)c1cccc(C)c1,-36.6
amino,Nc1cccc(C(=O)CC(F)(F)F)c1,COC(O)(CC(F)(F)F)c1cccc(N)c1,-35.7
methylthio,CSc1cccc(C(=O)CC(F)(F)F)c1,COC(O)(CC(F)(F)F)c1cccc(SC)c1,-35.7
hydroxy,O=C(CC(F)(F)F)c1cccc(O)c1,COC(O)(CC(F)(F)F)c1cccc(O)c1,-35.3
aminomethyl,NCc1cccc(C(=O)CC(F)(F)F)c1,COC(O)(CC(F)(F)F)c1cccc(CN)c1,-34.7
carboxy,O=C(O)c1cccc(C(=O)CC(F)(F)F)c1,COC(O)(CC(F)(F)F)c1cccc(C(=O)O)c1,-34.5
dimethylamino,CN(C)c1cccc(C(=O)CC(F)(F)F)c1,COC(O)(CC(F)(F)F)c1cccc(N(C)C)c1,-34.1
methoxy,COc1cccc(C(=O)CC(F)(F)F)c1,COc1cccc(C(O)(CC(F)(F)F)OC)c1,-34.1
acetamido,CC(=O)Nc1cccc(C(=O)CC(F)(F)F)c1,COC(O)(CC(F)(F)F)c1cccc(NC(C)=O)c1,-32.5
cyclopropyl,O=C(CC(F)(F)F)c1cccc(C2CC2)c1,COC(O)(CC(F)(F)F)c1cccc(C2CC2)c1,-31.5

Bond dissociation enthalpy

substituent,molecule,product,bond dissociation enthalpy (kJ/mol)
H,CC(C)(C)CNS(=O)(=O)c1ccccc1,CC(C)(C)CNS(=O)(=O)c1[c]cccc1 + [H],477.6
acetyl,CC(=O)c1cccc(S(=O)(=O)NCC(C)(C)C)c1,CC(=O)c1cc[c]c(S(=O)(=O)NCC(C)(C)C)c1 + [H],478.2
formyl,CC(C)(C)CNS(=O)(=O)c1cccc(C=O)c1,CC(C)(C)CNS(=O)(=O)c1[c]ccc(C=O)c1 + [H],478.3
aminomethyl,CC(C)(C)CNS(=O)(=O)c1cccc(CN)c1,CC(C)(C)CNS(=O)(=O)c1[c]ccc(CN)c1 + [H],478.3
carbamoyl,CC(C)(C)CNS(=O)(=O)c1cccc(C(N)=O)c1,CC(C)(C)CNS(=O)(=O)c1[c]ccc(C(N)=O)c1 + [H],478.5
hydroxymethyl,CC(C)(C)CNS(=O)(=O)c1cccc(CO)c1,CC(C)(C)CNS(=O)(=O)c1[c]ccc(CO)c1 + [H],478.6
carboxy,CC(C)(C)CNS(=O)(=O)c1cccc(C(=O)O)c1,CC(C)(C)CNS(=O)(=O)c1[c]ccc(C(=O)O)c1 + [H],478.8
cyclopropyl,CC(C)(C)CNS(=O)(=O)c1cccc(C2CC2)c1,CC(C)(C)CNS(=O)(=O)c1[c]ccc(C2CC2)c1 + [H],478.9
methyl,Cc1cccc(S(=O)(=O)NCC(C)(C)C)c1,Cc1cc[c]c(S(=O)(=O)NCC(C)(C)C)c1 + [H],478.9
isopropyl,CC(C)c1cccc(S(=O)(=O)NCC(C)(C)C)c1,CC(C)c1cc[c]c(S(=O)(=O)NCC(C)(C)C)c1 + [H],479.1
ethyl,CCc1cccc(S(=O)(=O)NCC(C)(C)C)c1,CCc1cc[c]c(S(=O)(=O)NCC(C)(C)C)c1 + [H],479.1
ethynyl,C#Cc1cccc(S(=O)(=O)NCC(C)(C)C)c1,C#Cc1cc[c]c(S(=O)(=O)NCC(C)(C)C)c1 + [H],479.3
vinyl,C=Cc1cccc(S(=O)(=O)NCC(C)(C)C)c1,C=Cc1cc[c]c(S(=O)(=O)NCC(C)(C)C)c1 + [H],479.4
cyano,CC(C)(C)CNS(=O)(=O)c1cccc(C#N)c1,CC(C)(C)CNS(=O)(=O)c1[c]ccc(C#N)c1 + [H],479.9
mercapto,CC(C)(C)CNS(=O)(=O)c1cccc(S)c1,CC(C)(C)CNS(=O)(=O)c1[c]ccc(S)c1 + [H],480.7
bromo,CC(C)(C)CNS(=O)(=O)c1cccc(Br)c1,CC(C)(C)CNS(=O)(=O)c1[c]ccc(Br)c1 + [H],480.7
methylthio,CSc1cccc(S(=O)(=O)NCC(C)(C)C)c1,CSc1cc[c]c(S(=O)(=O)NCC(C)(C)C)c1 + [H],480.7
nitro,CC(C)(C)CNS(=O)(=O)c1cccc([N+](=O)[O-])c1,CC(C)(C)CNS(=O)(=O)c1[c]ccc([N+](=O)[O-])c1 + [H],481.1
chloro,CC(C)(C)CNS(=O)(=O)c1cccc(Cl)c1,CC(C)(C)CNS(=O)(=O)c1[c]ccc(Cl)c1 + [H],481.1
methoxy,COc1cccc(S(=O)(=O)NCC(C)(C)C)c1,COc1cc[c]c(S(=O)(=O)NCC(C)(C)C)c1 + [H],481.7
hydroxy,CC(C)(C)CNS(=O)(=O)c1cccc(O)c1,CC(C)(C)CNS(=O)(=O)c1[c]ccc(O)c1 + [H],481.8
fluoro,CC(C)(C)CNS(=O)(=O)c1cccc(F)c1,CC(C)(C)CNS(=O)(=O)c1[c]ccc(F)c1 + [H],481.9
amino,CC(C)(C)CNS(=O)(=O)c1cccc(N)c1,CC(C)(C)CNS(=O)(=O)c1[c]ccc(N)c1 + [H],482.0
dimethylamino,CN(C)c1cccc(S(=O)(=O)NCC(C)(C)C)c1,CN(C)c1cc[c]c(S(=O)(=O)NCC(C)(C)C)c1 + [H],482.4

Proton affinity

substituent,molecule,product,proton affinity (kJ/mol)
nitro,O=[N+]([O-])CNCO,O=[N+]([O-])C[NH2+]CO,831.4
fluoro,OCNCF,OC[NH2+]CF,847.7
cyano,N#CCNCO,N#CC[NH2+]CO,849.1
bromo,OCNCBr,OC[NH2+]CBr,853.2
chloro,OCNCCl,OC[NH2+]CCl,855.0
trifluoromethyl,OCNCC(F)(F)F,OC[NH2+]CC(F)(F)F,865.8
methylsulfonyl,CS(=O)(=O)CNCO,CS(=O)(=O)C[NH2+]CO,868.7
hydroxy,OCNCO,OC[NH2+]CO,887.8
mercapto,OCNCS,OC[NH2+]CS,894.7
methoxy,COCNCO,COC[NH2+]CO,894.7
formyl,O=CCNCO,O=CC[NH2+]CO,897.6
carboxy,O=C(O)CNCO,O=C(O)C[NH2+]CO,898.5
acetoxy,CC(=O)OCNCO,CC(=O)OC[NH2+]CO,900.0
ethynyl,C#CCNCO,C#CC[NH2+]CO,901.0
methylthio,CSCNCO,CSC[NH2+]CO,906.5
H,CNCO,C[NH2+]CO,911.7
dimethylamino,CN(C)CNCO,CN(C)C[NH2+]CO,915.4
vinyl,C=CCNCO,C=CC[NH2+]CO,919.4
methoxycarbonyl,COC(=O)CNCO,COC(=O)C[NH2+]CO,921.6
acetyl,CC(=O)CNCO,CC(=O)C[NH2+]CO,921.9
methyl,CCNCO,CC[NH2+]CO,923.0
carbamoyl,NC(=O)CNCO,NC(=O)C[NH2+]CO,924.0
acetamido,CC(=O)NCNCO,CC(=O)NC[NH2+]CO,926.5
ethyl,CCCNCO,CCC[NH2+]CO,928.1
amino,NCNCO,NC[NH2+]CO,929.3
phenyl,OCNCc1ccccc1,OC[NH2+]Cc1ccccc1,932.1
hydroxymethyl,OCCNCO,OCC[NH2+]CO,932.4
cyclopropyl,OCNCC1CC1,OC[NH2+]CC1CC1,932.4
isopropyl,CC(C)CNCO,CC(C)C[NH2+]CO,932.4
tert-butyl,CC(C)(C)CNCO,CC(C)(C)C[NH2+]CO,936.2
benzyl,OCNCCc1ccccc1,OC[NH2+]CCc1ccccc1,942.1
aminomethyl,NCCNCO,NCC[NH2+]CO,945.3